Calculated tautomeric equilibria (gas phase, 298.15 K, from a machine-learned potential, ±0.4 kcal/mol)

| tautomer A | tautomer B | ΔH (A to B) (kcal/mol) | ΔG (A to B) (kcal/mol) |
| --- | --- | --- | --- |
| O=C(CCl)CB(O)O | OB(O)C=C(O)CCl | 5.9 | 6.4 |
| O=C(CCl)CB(O)O | OB(O)CC(O)=CCl | 7.7 | 8.3 |
| C=CCC(C)CC=O | C=CCC(C)C=CO | 8.9 | 8.8 |
| CSc1ccnc(N)c1 | CSc1cc[nH]c(=N)c1 | 14.6 | 14.6 |
| C=C(C)CC(F)=S | C=C(C)C=C(F)S | 4.5 | 4.6 |
| COc1cncc(S)c1 | COC1=CN=CC(=S)C1 | 24.0 | 24.2 |
| O=C(C=CCO)CCO | OCC=CC(O)=CCO | 9.5 | 9.4 |
| C#CC=C(C)C(C)=O | C#CC=C(C)C(=C)O | 10.4 | 11.1 |
| CC1CC(=O)N(S)C1 | CC1C=C(O)N(S)C1 | 22.6 | 23.2 |